**Reaction thermochemistry, calculated (isolated molecules, 298.15 K, machine-learned potential, ±0.7 kcal/mol)**

{"reaction": "CC(C)c1ccc(Br)nn1 + ClCl (chlorine) ⇌ CC(C)(Cl)c1ccc(Br)nn1 + Cl (hydrogen chloride)", "type": "chlorination of a saturated carbon", "delta_h_kcal_per_mol": -31.0, "gibbs_energy_of_reaction_kcal_per_mol": -29.9}
{"reaction": "CC(C)c1ccc(Br)nn1 + O[N+](=O)[O-] (nitric acid) ⇌ CC(C)c1cc([N+](=O)[O-])c(Br)nn1 + O (water)", "type": "nitration of the aromatic ring with nitric acid", "delta_h_kcal_per_mol": -20.3, "gibbs_energy_of_reaction_kcal_per_mol": -18.9}